Computed enthalpies of isomers (gas phase, 298.15 K, ±0.3 kcal/mol)

**C4H8N2O2**

isomer: ΔH relative to the lowest isomer listed (kcal/mol)
N/C=N/CCC(=O)O: 0.0
N/C=N\CCC(=O)O: 0.9

**C21H32N2S**

C=CCN1C[C@H](C)N[C@H]1SC1(CCCc2ccccc2)CCCC1: 0.0
C=CCN1C[C@H](C)N[C@@H]1SC1(CCCc2ccccc2)CCCC1: 1.6

**C11H9NO2**

C#CC/C=C/c1cccc([N+](=O)[O-])c1: 0.0
C#CC/C=C\c1cccc([N+](=O)[O-])c1: 2.2

**C14H24N2OS**

C[C@H]1[C@H](/C=N/O)CC[C@@H]2CCN[C@]23CCCS[C@H]13: 0.0
C[C@H]1[C@H](/C=N\O)CC[C@H]2CCN[C@]23CCCS[C@H]13: 0.2
C[C@H]1[C@@H](/C=N/O)CC[C@H]2CCN[C@]23CCCS[C@@H]13: 2.6
C[C@H]1[C@H](/C=N/O)CC[C@@H]2CCN[C@@]23CCCS[C@H]13: 5.5